## Computed conformers of Nc1c(/C=N\c2ccc3c(c2)CCC3)oc2ncc([N+](=O)[O-])nc12 (gas phase, atoms numbered as in the SMILES, hydrogens last, from a machine-learned potential, ±0.4 kJ/mol)

conformer: shape, ΔE (kJ/mol)
1: H25-N1-C2-C3 -27°; C2-C3-C4-N5 28°; C4-N5-C6-C7 -124°; C18-C19-N20-O21 1°, 0.00
2: H25-N1-C2-C3 167°; C2-C3-C4-N5 -28°; C4-N5-C6-C7 125°; C18-C19-N20-O21 179°, 0.00
3: H25-N1-C2-C3 -167°; C2-C3-C4-N5 29°; C4-N5-C6-C7 -126°; C18-C19-N20-O21 -179°, 0.54
4: H25-N1-C2-C3 -28°; C2-C3-C4-N5 29°; C4-N5-C6-C7 59°; C18-C19-N20-O21 2°, 0.56
5: H25-N1-C2-C3 29°; C2-C3-C4-N5 -29°; C4-N5-C6-C7 -59°; C18-C19-N20-O21 178°, 0.92